# Enthalpies of homolysis (calculated, isolated molecules, 298.15 K, from a machine-learned potential, ±2 kJ/mol)

## CC(C)(C)CNC(=O)C(N)Cl

bond: radicals formed; enthalpy of homolysis (kJ/mol)
C-C: [CH3] + C[C](C)CNC(=O)C(N)Cl; 369.5
C-C: C[C](C)C + [CH2]NC(=O)C(N)Cl; 345.7
C-N: [CH2]C(C)(C)C + [NH]C(=O)C(N)Cl; 417.5
C-N: CC(C)(C)C[NH] + NC(Cl)[C]=O; 421.4
C-C: CC(C)(C)CN[C]=O + N[CH]Cl; 349.9
C-N: CC(C)(C)CNC(=O)[CH]Cl + [NH2]; 351.5
C-Cl: CC(C)(C)CNC(=O)[CH]N + [Cl]; 306.6
C-H: [CH2]C(C)(C)CNC(=O)C(N)Cl + [H]; 426.7
C-H: CC(C)(C)[CH]NC(=O)C(N)Cl + [H]; 398.9
N-H: CC(C)(C)C[N]C(=O)C(N)Cl + [H]; 451.3
C-H: CC(C)(C)CNC(=O)[C](N)Cl + [H]; 356.4
N-H: CC(C)(C)CNC(=O)C([NH])Cl + [H]; 435.8

## FC(F)(F)C1CCC(Br)CC1

C-F: [F] + F[C](F)C1CCC(Br)CC1; 534.5
C-C: F[C](F)F + BrC1CC[CH]CC1; 420.9
C-Br: FC(F)(F)C1CC[CH]CC1 + [Br]; 300.3
C-H: FC(F)(F)[C]1CCC(Br)CC1 + [H]; 416.4
C-H: FC(F)(F)C1[CH]CC(Br)CC1 + [H]; 418.7
C-H: FC(F)(F)C1C[CH]C(Br)CC1 + [H]; 403.6
C-H: FC(F)(F)C1CC[C](Br)CC1 + [H]; 408.8